# Computed geometry and vibrations of COc1nnn(C(=O)OCN[C@H]2CCc3cccnc3S2)n1, C12H14N6O3S (gas phase, Å, at the energy minimum)

36
COc1nnn(C(=O)OCN[C@H]2CCc3cccnc3S2)n1
C 2.7374 -3.4999 -3.3781
O 3.3555 -2.2148 -3.4946
C 3.2715 -1.4725 -2.4077
N 3.7902 -0.2095 -2.3903
N 3.5440 0.2536 -1.2082
N 2.9052 -0.7166 -0.5482
C 2.4095 -0.5922 0.7764
O 1.8373 -1.4871 1.3229
O 2.6965 0.6117 1.2433
C 2.1154 0.9328 2.5564
N 0.9125 1.6656 2.4807
C -0.2367 1.0106 1.8963
C -1.5369 1.5884 2.4192
C -2.7354 0.7865 1.9352
C -2.8955 0.7726 0.4387
C -4.1497 0.6061 -0.1383
C -4.2916 0.5870 -1.5185
C -3.1500 0.7451 -2.2916
N -1.9339 0.9069 -1.7725
C -1.8172 0.9160 -0.4432
S -0.1468 1.1643 0.0651
N 2.7100 -1.8286 -1.2735
H 2.8653 -3.9722 -4.3445
H 3.2228 -4.0824 -2.5980
H 1.6817 -3.3887 -3.1404
H 1.9608 -0.0051 3.0798
H 2.8841 1.5305 3.0322
H 1.0460 2.5963 2.1089
H -0.1722 -0.0482 2.1511
H -1.6212 2.6322 2.1084
H -1.4920 1.5659 3.5086
H -2.6412 -0.2419 2.2966
H -3.6469 1.1867 2.3799
H -5.0155 0.4974 0.5030
H -5.2578 0.4594 -1.9829
H -3.2052 0.7441 -3.3722

Frequencies (harmonic, cm-1): 14, 25, 30, 40, 77, 92, 116, 120, 135, 144, 176, 190, 217, 227, 255, 291, 326, 350, 365, 374, 389, 431, 442, 446, 485, 511, 542, 548, 583, 604, 659, 675, 690, 733, 751, 756, 759, 772, 796, 826, 835, 882, 889, 962, 974, 975, 991, 1013, 1051, 1061, 1078, 1099, 1103, 1118, 1156, 1164, 1181, 1189, 1191, 1218, 1223, 1232, 1237, 1250, 1273, 1281, 1284, 1289, 1327, 1367, 1382, 1398, 1415, 1432, 1446, 1447, 1474, 1482, 1487, 1491, 1499, 1505, 1510, 1531, 1608, 1625, 1629, 1835, 3022, 3039, 3057, 3069, 3082, 3097, 3116, 3136, 3171, 3179, 3184, 3186, 3213, 3549
Zero-point energy: 725 kJ/mol
Entropy at 298.15 K (vibrations below 60 cm^-1 counted as 60): 599.6 J/(mol K)
Rotational constants (GHz): 0.372, 0.180, 0.135